## Proton affinities, calculated (gas phase, 298.15 K, machine-learned potential, ±0.5 kcal/mol)

### NCNC1CCC2CNCCC2(C(=O)c2nn[nH]n2)OC1

{"ion_formed": "[NH3+]CNC1CCC2CNCCC2(C(=O)c2nn[nH]n2)OC1", "atom": "N", "proton_affinity_kcal_per_mol": 237.1}
{"ion_formed": "NC[NH2+]C1CCC2CNCCC2(C(=O)c2nn[nH]n2)OC1", "atom": "N", "proton_affinity_kcal_per_mol": 236.1}
{"ion_formed": "NCNC1CCC2C[NH2+]CCC2(C(=O)c2nn[nH]n2)OC1", "atom": "N", "proton_affinity_kcal_per_mol": 232.0}
{"ion_formed": "NCNC1CCC2CNCCC2(C(=O)c2n[nH][nH+]n2)OC1", "atom": "N", "proton_affinity_kcal_per_mol": 189.0}

### C1CCNC1 (pyrrolidine)

{"ion_formed": "C1CC[NH2+]C1", "atom": "N", "proton_affinity_kcal_per_mol": 227.0}

### C#Cc1c[nH]c(S(C)(=O)=O)n1

{"ion_formed": "C#Cc1c[nH]c(S(C)(=O)=O)[nH+]1", "atom": "N", "proton_affinity_kcal_per_mol": 216.5}
{"ion_formed": "C#Cc1c[nH]c(S(C)(=O)=[OH+])n1", "atom": "O", "proton_affinity_kcal_per_mol": 193.9}

### CS(=O)COB(O)O

{"ion_formed": "CS(=[OH+])COB(O)O", "atom": "O", "proton_affinity_kcal_per_mol": 211.9}
{"ion_formed": "CS(=O)C[OH+]B(O)O", "atom": "O", "proton_affinity_kcal_per_mol": 182.4}

### CC(=O)CCC(O)(O)N(C)C

{"ion_formed": "CC(=O)CCC(O)(O)[NH+](C)C", "atom": "N", "proton_affinity_kcal_per_mol": 234.8}

### C=Cc1cccc(OCCO)c1

{"ion_formed": "C=Cc1cccc([OH+]CCO)c1", "atom": "O", "proton_affinity_kcal_per_mol": 197.4}
{"ion_formed": "C=Cc1cccc(OCC[OH2+])c1", "atom": "O", "proton_affinity_kcal_per_mol": 192.1}